Computed conformers (isolated molecules, atoms numbered as in the SMILES, hydrogens last, machine-learned potential, ±0.1 kcal/mol):

CC(=O)[C@H]1SCC[C@H]1C(=O)O

conformer,shape,ΔE (kcal/mol)
1,C1-C2-C4-S5 73°; C7-C8-C9-O10 -21°; C8-C9-O11-H21 179°,0.00
2,C1-C2-C4-S5 11°; C7-C8-C9-O10 99°; C8-C9-O11-H21 179°,2.22
3,C1-C2-C4-S5 -56°; C7-C8-C9-O10 24°; C8-C9-O11-H21 -176°,2.86
4,C1-C2-C4-S5 34°; C7-C8-C9-O10 -91°; C8-C9-O11-H21 -180°,3.67
5,C1-C2-C4-S5 -72°; C7-C8-C9-O10 118°; C8-C9-O11-H21 -179°,3.82

CC(=O)[C@H]1SCC[C@@H]1C(=O)O

conformer,shape,ΔE (kcal/mol)
1,C1-C2-C4-S5 69°; C7-C8-C9-O10 -136°; C8-C9-O11-H21 177°,0.00
2,C1-C2-C4-S5 73°; C7-C8-C9-O10 -118°; C8-C9-O11-H21 179°,0.28
3,C1-C2-C4-S5 53°; C7-C8-C9-O10 -12°; C8-C9-O11-H21 4°; hydrogen bond O11-H···O3 1.83 Å,0.70
4,C1-C2-C4-S5 -74°; C7-C8-C9-O10 -13°; C8-C9-O11-H21 177°,2.07
5,C1-C2-C4-S5 37°; C7-C8-C9-O10 -12°; C8-C9-O11-H21 1°; hydrogen bond O11-H···O3 1.85 Å,2.20

CC(=O)[C@H]1SCC[C@H]2S[C@H]21

conformer,shape,ΔE (kcal/mol)
1,C1-C2-C4-S5 -33°,0.00
2,C1-C2-C4-S5 165°,0.60
3,C1-C2-C4-S5 -74°,1.03
4,C1-C2-C4-S5 50°,1.52
5,C1-C2-C4-S5 -56°,1.89

CC(=O)[C@H]1SCC[C@H]2S[C@@H]21

conformer,shape,ΔE (kcal/mol)
1,C1-C2-C4-S5 70°; C2 on C4 equatorial; S9 on C8 equatorial; S9 on C10 equatorial,0.00
2,C1-C2-C4-S5 -79°; C2 on C4 equatorial; S9 on C8 equatorial; S9 on C10 equatorial,0.18
3,C1-C2-C4-S5 -76°,1.22